## Calculated bond dissociation enthalpies (isolated molecules, 298.15 K, machine-learned potential, ±0.5 kcal/mol)

### Cc1ccc(C2C=C2)cc1

bond	radicals formed	bond dissociation enthalpy (kcal/mol)
C-H	[CH2]c1ccc(C2C=C2)cc1 + [H] (hydrogen atom)	86.1
C-H	Cc1ccc([C]2C=C2)cc1 + [H] (hydrogen atom)	90.8
C-C	Cc1cc[c]cc1 + [CH]1C=C1	102.9
C-H	Cc1ccc(C2[C]=C2)cc1 + [H] (hydrogen atom)	103.0
C-C	[CH3] (methyl radical) + [c]1ccc(C2C=C2)cc1	103.1
C-H	Cc1[c]cc(C2C=C2)cc1 + [H] (hydrogen atom)	109.4
C-H	Cc1c[c]c(C2C=C2)cc1 + [H] (hydrogen atom)	112.4

### NC1CC(NO)Cc2ccnnc2S1

bond	radicals formed	bond dissociation enthalpy (kcal/mol)
N-O	[NH]C1Cc2ccnnc2SC(N)C1 + [OH] (hydroxyl radical)	63.6
C-N	NC1C[CH]Cc2ccnnc2S1 + [NH]O	68.6
O-H	NC1CC(N[O])Cc2ccnnc2S1 + [H] (hydrogen atom)	75.6
C-N	[NH2] (amino radical) + ONC1C[CH]Sc2nnccc2C1	79.1
N-H	NC1CC([N]O)Cc2ccnnc2S1 + [H] (hydrogen atom)	81.4
C-H	N[C]1CC(NO)Cc2ccnnc2S1 + [H] (hydrogen atom)	86.6
C-H	NC1C[C](NO)Cc2ccnnc2S1 + [H] (hydrogen atom)	91.2
C-H	NC1CC(NO)[CH]c2ccnnc2S1 + [H] (hydrogen atom)	93.4
C-H	NC1[CH]C(NO)Cc2ccnnc2S1 + [H] (hydrogen atom)	97.8
N-H	[NH]C1CC(NO)Cc2ccnnc2S1 + [H] (hydrogen atom)	102.4
C-H	NC1CC(NO)Cc2c[c]nnc2S1 + [H] (hydrogen atom)	108.8
C-H	NC1CC(NO)Cc2[c]cnnc2S1 + [H] (hydrogen atom)	111.4

### [N-]=[N+]=CCC(O)CCO

bond	radicals formed	bond dissociation enthalpy (kcal/mol)
C-C	[CH2]C=[N+]=[N-] + O[CH]CCO	68.0
C-H	[N-]=[N+]=C[CH]C(O)CCO + [H] (hydrogen atom)	76.0
C-C	[CH]=[N+]=[N-] + [CH2]C(O)CCO	87.8
C-C	[N-]=[N+]=CC[CH]O + [CH2]CO	88.5
C-C	[CH2]C(O)CC=[N+]=[N-] + [CH2]O	89.2
C-H	[N-]=[N+]=CC[C](O)CCO + [H] (hydrogen atom)	93.2
C-H	[N-]=[N+]=CCC(O)C[CH]O + [H] (hydrogen atom)	93.6
C-H	[N-]=[N+]=[C]CC(O)CCO + [H] (hydrogen atom)	95.0
C-O	[CH2]CC(O)CC=[N+]=[N-] + [OH] (hydroxyl radical)	95.7
C-O	[N-]=[N+]=CC[CH]CCO + [OH] (hydroxyl radical)	98.2
C-H	[N-]=[N+]=CCC(O)[CH]CO + [H] (hydrogen atom)	101.5
O-H	[N-]=[N+]=CCC(O)CC[O] + [H] (hydrogen atom)	105.8
O-H	[N-]=[N+]=CCC([O])CCO + [H] (hydrogen atom)	107.2

### CCC(Br)c1ccc(C(F)(F)F)cc1

bond	radicals formed	bond dissociation enthalpy (kcal/mol)
C-Br	CC[CH]c1ccc(C(F)(F)F)cc1 + [Br] (bromine atom)	59.0
C-C	[CH2]C (ethyl radical) + FC(F)(F)c1ccc([CH]Br)cc1	78.0
C-H	CC[C](Br)c1ccc(C(F)(F)F)cc1 + [H] (hydrogen atom)	87.6
C-C	[CH3] (methyl radical) + [CH2]C(Br)c1ccc(C(F)(F)F)cc1	88.3
C-H	C[CH]C(Br)c1ccc(C(F)(F)F)cc1 + [H] (hydrogen atom)	95.7
C-C	CC[CH]Br + FC(F)(F)c1cc[c]cc1	101.9
C-H	[CH2]CC(Br)c1ccc(C(F)(F)F)cc1 + [H] (hydrogen atom)	102.0
C-C	CCC(Br)c1cc[c]cc1 + F[C](F)F	110.6
C-H	CCC(Br)c1[c]cc(C(F)(F)F)cc1 + [H] (hydrogen atom)	113.6
C-H	CCC(Br)c1c[c]c(C(F)(F)F)cc1 + [H] (hydrogen atom)	114.3
C-F	CCC(Br)c1ccc([C](F)F)cc1 + [F] (fluorine atom)	118.8

### CSCC(F)(F)F

bond	radicals formed	bond dissociation enthalpy (kcal/mol)
C-S	C[S] + [CH2]C(F)(F)F	73.9
C-S	[CH3] (methyl radical) + FC(F)(F)C[S]	74.6
C-C	[CH2]SC + F[C](F)F	91.4
C-H	CS[CH]C(F)(F)F + [H] (hydrogen atom)	93.9
C-H	[CH2]SCC(F)(F)F + [H] (hydrogen atom)	95.1
C-F	CSC[C](F)F + [F] (fluorine atom)	126.0

### CCC(=S)OC

bond	radicals formed	bond dissociation enthalpy (kcal/mol)
C-O	CCC([O])=S + [CH3] (methyl radical)	63.0
C-C	[CH3] (methyl radical) + [CH2]C(=S)OC	79.3
C-H	C[CH]C(=S)OC + [H] (hydrogen atom)	87.1
C-C	[CH2]C (ethyl radical) + CO[C]=S	89.3
C-O	CC[C]=S + C[O] (methoxy radical)	94.9
C-H	[CH2]OC(=S)CC + [H] (hydrogen atom)	99.4
C-H	[CH2]CC(=S)OC + [H] (hydrogen atom)	102.2

### CC(C)(C)CCCCC(=O)O

bond	radicals formed	bond dissociation enthalpy (kcal/mol)
C-C	C[C](C)C (tert-butyl radical) + [CH2]CCCC(=O)O	85.9
C-C	[CH2]CCC(C)(C)C + [CH2]C(=O)O	86.3
C-C	[CH3] (methyl radical) + C[C](C)CCCCC(=O)O	86.9
C-C	[CH2]CC(C)(C)C + [CH2]CC(=O)O	88.8
C-C	[CH2]C(C)(C)C + [CH2]CCC(=O)O	89.0
C-C	[CH2]CCCC(C)(C)C + O=[C]O	93.3
C-H	CC(C)(C)CCC[CH]C(=O)O + [H] (hydrogen atom)	94.0
C-H	CC(C)(C)[CH]CCCC(=O)O + [H] (hydrogen atom)	98.6
C-H	CC(C)(C)C[CH]CCC(=O)O + [H] (hydrogen atom)	98.8
C-H	CC(C)(C)CC[CH]CC(=O)O + [H] (hydrogen atom)	99.9
C-H	[CH2]C(C)(C)CCCCC(=O)O + [H] (hydrogen atom)	101.9
O-H	CC(C)(C)CCCCC([O])=O + [H] (hydrogen atom)	109.4
C-O	CC(C)(C)CCCC[C]=O + [OH] (hydroxyl radical)	109.5

### NCN1CCNCC1

bond	radicals formed	bond dissociation enthalpy (kcal/mol)
C-N	[CH2]N + C1CNCC[N]1	76.1
C-N	[NH2] (amino radical) + [CH2]N1CCNCC1	80.6
C-H	NCN1[CH]CNCC1 + [H] (hydrogen atom)	92.2
C-H	N[CH]N1CCNCC1 + [H] (hydrogen atom)	92.4
C-H	NCN1C[CH]NCC1 + [H] (hydrogen atom)	93.0
N-H	NCN1CC[N]CC1 + [H] (hydrogen atom)	95.4
N-H	[NH]CN1CCNCC1 + [H] (hydrogen atom)	101.2